## Calculated bond strengths (isolated molecules, 298.15 K, machine-learned potential, ±2 kJ/mol)

### O=Cc1cccc2ccc(O)cc12

bond: radicals formed, bond dissociation enthalpy (kJ/mol)
C-H: O=Cc1cccc2c[c]c(O)cc12 + [H], 480
C-H: O=Cc1c[c]cc2ccc(O)cc12 + [H], 475
C-H: O=Cc1cccc2[c]cc(O)cc12 + [H], 474
C-H: O=Cc1cccc2ccc(O)[c]c12 + [H], 474
C-H: O=Cc1[c]ccc2ccc(O)cc12 + [H], 474
C-O: O=Cc1cccc2cc[c]cc12 + [OH], 473
C-H: O=Cc1cc[c]c2ccc(O)cc12 + [H], 473
C-C: [CH]=O + Oc1ccc2ccc[c]c2c1, 417
C-H: O=[C]c1cccc2ccc(O)cc12 + [H], 378
O-H: [O]c1ccc2cccc(C=O)c2c1 + [H], 369

### O=[N+]([O-])c1ccc2cccc(S)c2c1

C-H: O=[N+]([O-])c1[c]cc2cccc(S)c2c1 + [H], 484
C-H: O=[N+]([O-])c1[c]c2c(S)cccc2cc1 + [H], 478
C-H: O=[N+]([O-])c1ccc2[c]ccc(S)c2c1 + [H], 477
C-H: O=[N+]([O-])c1c[c]c2cccc(S)c2c1 + [H], 476
C-H: O=[N+]([O-])c1ccc2cc[c]c(S)c2c1 + [H], 473
C-H: O=[N+]([O-])c1ccc2c[c]cc(S)c2c1 + [H], 473
C-S: O=[N+]([O-])c1ccc2ccc[c]c2c1 + [SH], 368
S-H: O=[N+]([O-])c1ccc2cccc([S])c2c1 + [H], 333
C-N: O=[N+][O-] + Sc1cccc2cc[c]cc12, 308

### O=[N+]([O-])c1ccc2cccc([N+](=O)[O-])c2c1

C-H: O=[N+]([O-])c1[c]cc2cccc([N+](=O)[O-])c2c1 + [H], 485
C-H: O=[N+]([O-])c1ccc2cc[c]c([N+](=O)[O-])c2c1 + [H], 484
C-H: O=[N+]([O-])c1[c]c2c([N+](=O)[O-])cccc2cc1 + [H], 481
C-H: O=[N+]([O-])c1c[c]c2cccc([N+](=O)[O-])c2c1 + [H], 477
C-H: O=[N+]([O-])c1ccc2c[c]cc([N+](=O)[O-])c2c1 + [H], 477
C-H: O=[N+]([O-])c1ccc2[c]ccc([N+](=O)[O-])c2c1 + [H], 477
C-N: O=[N+][O-] + O=[N+]([O-])c1cccc2cc[c]cc12, 301
C-N: O=[N+]([O-])c1ccc2ccc[c]c2c1 + O=[N+][O-], 288